Tautomers, computed (isolated molecules, 298.15 K, machine-learned potential, ±0.018 eV)

tautomer A	tautomer B	ΔH (A to B) (eV)	ΔG (A to B) (eV)
CSCC=CCC(C)=O	CSCC=CC=C(C)O	0.286	0.297
CSCC=CCC(C)=O	C=C(O)C=CCCSC	0.454	0.477
CSCC=CCC(C)=O	CSCCC=CC(C)=O	0.000	0.023
CSCC=CCC(C)=O	C=C(O)CC=CCSC	0.519	0.554